# Vibrations of C=C[C@H](N/C=C\S)NC(C)=O, C7H12N2OS, calculated (isolated molecules, harmonic)

Vibrational wavenumbers, cm⁻¹: 26, 31, 55, 75, 88, 108, 115, 156, 200, 268, 280, 346, 397, 446, 463, 523, 556, 606, 630, 641, 680, 715, 760, 791, 928, 945, 958, 978, 990, 1016, 1023, 1058, 1065, 1101, 1148, 1200, 1265, 1284, 1322, 1330, 1362, 1393, 1407, 1454, 1473, 1480, 1497, 1533, 1679, 1696, 1749, 2660, 3056, 3082, 3131, 3157, 3166, 3174, 3186, 3224, 3251, 3519, 3634
Zero-point energy: 116.5 kcal/mol
Entropy at 298.15 K (vibrations below 60 cm^-1 counted as 60): 488.1 J/(mol K)
Rotational constants (GHz): 1.039, 0.616, 0.448